Acidities (computed, gas phase, 298.15 K, ±0.6 kcal/mol)

CN(C)N1CCOC(S(C)(=O)=O)C1

ion formed: atom; deprotonation enthalpy (kcal/mol)
- [CH2-]S(=O)(=O)C1CN(N(C)C)CCO1: C; 363.6
- CN(C)N1CCO[C-](S(C)(=O)=O)C1: C; 370.3

CSCCCCCN

- CSCCCCC[NH-]: N; 390.7

CN(C)C(O)C(=O)OCC(F)(F)F

- CN(C)C([O-])C(=O)OCC(F)(F)F: O; 357.5
- CN(C)[C-](O)C(=O)OCC(F)(F)F: C; 362.4

CCOc1cc(C(=O)C2CCC3NCCC3C2)cnn1

- CCOc1cc(C(=O)[C-]2CCC3NCCC3C2)cnn1: C; 350.1
- CCOc1cc(C(=O)C2CCC3[N-]CCC3C2)cnn1: N; 380.0